Bond lengths and angles, calculated (gas phase, atoms numbered as in the SMILES, hydrogens last)

CS(=O)(=O)CC(=O)[C@H](O)c1ccc([N+](=O)[O-])cc1

bond: length (Å)
C1-S2: 1.760
S2=O3: 1.428
S2=O4: 1.443
S2-C5: 1.787
C5-C6: 1.517
C6=O7: 1.209
C6-C8: 1.531
C8-O9: 1.401
C8-C10: 1.513
C10:C11: 1.392
C11:C12: 1.390
C12:C13: 1.384
C13-N14: 1.469
N14=O15: 1.222
N14-O16: 1.222
C13:C17: 1.388
C17:C18: 1.386
C18:C10: 1.396

angle: value (degrees)
C1-S2-O3: 109.2
C1-S2-O4: 107.8
C1-S2-C5: 103.9
O3-S2-O4: 119.8
O3-S2-C5: 108.4
O4-S2-C5: 106.6
S2-C5-C6: 109.2
C5-C6-O7: 121.2
C5-C6-C8: 117.1
O7-C6-C8: 121.7
C6-C8-O9: 112.5
C6-C8-C10: 107.3
O9-C8-C10: 109.3
C8-C10-C11: 120.5

CC(=O)c1cscc1S(C)(=O)=O

bond: length (Å)
C1-C2: 1.505
C2=O3: 1.213
C2-C4: 1.488
C4:C5: 1.371
C5:S6: 1.707
S6:C7: 1.705
C7:C8: 1.365
C8-S9: 1.768
S9-C10: 1.761
S9=O11: 1.430
S9=O12: 1.435
C8:C4: 1.436

angle: value (degrees)
C1-C2-O3: 121.9
C1-C2-C4: 117.5
O3-C2-C4: 120.6
C2-C4-C5: 123.0
C2-C4-C8: 126.0
C5-C4-C8: 110.9
C4-C5-S6: 112.6
C5-S6-C7: 92.0
S6-C7-C8: 111.7
C7-C8-S9: 118.3
C7-C8-C4: 112.8
S9-C8-C4: 128.2
C8-S9-C10: 105.4
C8-S9-O11: 107.9

C=C[C@H](O)[C@@H](O)Cc1ccncc1

bond: length (Å)
C1=C2: 1.332
C2-C3: 1.495
C3-O4: 1.432
C3-C5: 1.523
C5-O6: 1.415
C5-C7: 1.525
C7-C8: 1.504
C8:C9: 1.394
C9:C10: 1.389
C10:N11: 1.337
N11:C12: 1.334
C12:C13: 1.390
C13:C8: 1.392

angle: value (degrees)
C1-C2-C3: 123.4
C2-C3-O4: 110.5
C2-C3-C5: 112.8
O4-C3-C5: 104.2
C3-C5-O6: 109.8
C3-C5-C7: 113.6
O6-C5-C7: 108.2
C5-C7-C8: 114.7
C7-C8-C9: 122.0
C7-C8-C13: 121.0
C9-C8-C13: 116.9
C8-C9-C10: 119.2
C9-C10-N11: 124.2
C10-N11-C12: 116.4

C#CCC(=O)OCCc1ccccc1

bond: length (Å)
C1#C2: 1.203
C2-C3: 1.456
C3-C4: 1.515
C4=O5: 1.200
C4-O6: 1.344
O6-C7: 1.439
C7-C8: 1.520
C8-C9: 1.504
C9:C10: 1.394
C10:C11: 1.391
C11:C12: 1.390
C12:C13: 1.391
C13:C14: 1.390
C14:C9: 1.395

angle: value (degrees)
C1-C2-C3: 179.1
C2-C3-C4: 113.5
C3-C4-O5: 126.2
C3-C4-O6: 109.1
O5-C4-O6: 124.6
C4-O6-C7: 115.4
O6-C7-C8: 111.1
C7-C8-C9: 110.2
C8-C9-C10: 120.9
C8-C9-C14: 120.3
C10-C9-C14: 118.8
C9-C10-C11: 120.7
C10-C11-C12: 120.0
C11-C12-C13: 119.7

O=CCSCC(F)F

bond: length (Å)
O1=C2: 1.207
C2-C3: 1.501
C3-S4: 1.814
S4-C5: 1.803
C5-C6: 1.507
C6-F7: 1.359
C6-F8: 1.358

angle: value (degrees)
O1-C2-C3: 123.3
C2-C3-S4: 106.6
C3-S4-C5: 100.3
S4-C5-C6: 112.5
C5-C6-F7: 110.6
C5-C6-F8: 109.2
F7-C6-F8: 107.0